# Proton affinities of C[Si](C)(C)C=COP(=O)(O)O, calculated (isolated molecules, 298.15 K, from a machine-learned potential, ±2 kJ/mol)

| ion formed | atom | proton affinity (kJ/mol) |
| --- | --- | --- |
| C[Si](C)(C)C=COP(O)(O)=[OH+] | O | 860 |
| C[Si](C)(C)C=C[OH+]P(=O)(O)O | O | 759 |
| C[Si](C)(C)C=COP(=O)(O)[OH2+] | O | 735 |